Calculated acidities of CC(C)CNC(=O)CCO (gas phase, 298.15 K, machine-learned potential, ±0.02 eV)

ion formed: atom | deprotonation enthalpy (eV)
CC(C)C[N-]C(=O)CCO: N | 15.192
CC(C)CNC(=O)CC[O-]: O | 15.399
CC(C)CNC(=O)[CH-]CO: C | 15.971